**Reaction enthalpies from bond strengths, calculated (isolated molecules, 298.15 K, bond dissociation enthalpies in kcal/mol, ±0.5 kcal/mol)**

N#Cc1cncnc1N + methane, C -> acetonitrile, CC#N + Nc1ccncn1: ΔH 3.9 kcal/mol
  broken: C-C in N#Cc1cncnc1N 135.4, C-H in methane, C 104.7
  formed: C-C in acetonitrile, CC#N 122.3, C-H in Nc1ccncn1 113.9